Conformers, computed (isolated molecules, atoms numbered as in the SMILES, hydrogens last, ±0.4 kJ/mol):

**CC(C)CNc1cccc(Cc2ccccc2)c1**

| conformer | shape | energy above the lowest (kJ/mol) |
| --- | --- | --- |
| 1 | C1-C2-C4-N5 -175°; C2-C4-N5-C6 61°; C4-N5-C6-C7 -159°; C9-C10-C11-C12 142°; C10-C11-C12-C13 112° | 0.0 |
| 2 | C1-C2-C4-N5 63°; C2-C4-N5-C6 174°; C4-N5-C6-C7 -164°; C9-C10-C11-C12 134°; C10-C11-C12-C13 118° | 4.5 |
| 3 | C1-C2-C4-N5 -61°; C2-C4-N5-C6 -61°; C4-N5-C6-C7 156°; C9-C10-C11-C12 -81°; C10-C11-C12-C13 -76° | 4.7 |
| 4 | C1-C2-C4-N5 178°; C2-C4-N5-C6 -63°; C4-N5-C6-C7 -25°; C9-C10-C11-C12 -78°; C10-C11-C12-C13 157° | 5.5 |
| 5 | C1-C2-C4-N5 -174°; C2-C4-N5-C6 175°; C4-N5-C6-C7 19°; C9-C10-C11-C12 -131°; C10-C11-C12-C13 -119° | 5.5 |

**CC(C)CNc1cccc(Cl)c1**

| conformer | shape | energy above the lowest (kJ/mol) |
| --- | --- | --- |
| 1 | C1-C2-C4-N5 175°; C2-C4-N5-C6 -65°; C4-N5-C6-C7 161° | 0.0 |
| 2 | C1-C2-C4-N5 175°; C2-C4-N5-C6 -65°; C4-N5-C6-C7 -21° | 0.7 |
| 3 | C1-C2-C4-N5 173°; C2-C4-N5-C6 -177°; C4-N5-C6-C7 163° | 1.2 |
| 4 | C1-C2-C4-N5 173°; C2-C4-N5-C6 -177°; C4-N5-C6-C7 -18° | 1.8 |
| 5 | C1-C2-C4-N5 173°; C2-C4-N5-C6 -89°; C4-N5-C6-C7 14° | 2.1 |

**CC(C)CNc1cccc(N(C)C)c1**

| conformer | shape | energy above the lowest (kJ/mol) |
| --- | --- | --- |
| 1 | C1-C2-C4-N5 179°; C2-C4-N5-C6 -61°; C4-N5-C6-C7 156°; C9-C10-N11-C12 162° | 0.0 |
| 2 | C1-C2-C4-N5 178°; C2-C4-N5-C6 -62°; C4-N5-C6-C7 -26°; C9-C10-N11-C12 -165° | 0.5 |
| 3 | C1-C2-C4-N5 173°; C2-C4-N5-C6 -175°; C4-N5-C6-C7 161°; C9-C10-N11-C12 161° | 1.4 |
| 4 | C1-C2-C4-N5 64°; C2-C4-N5-C6 176°; C4-N5-C6-C7 20°; C9-C10-N11-C12 -164° | 2.1 |
| 5 | C1-C2-C4-N5 64°; C2-C4-N5-C6 176°; C4-N5-C6-C7 -164°; C9-C10-N11-C12 1° | 3.1 |

**CC(C)CNc1cccc(S)c1**

| conformer | shape | energy above the lowest (kJ/mol) |
| --- | --- | --- |
| 1 | C1-C2-C4-N5 -59°; C2-C4-N5-C6 -64°; C4-N5-C6-C7 160°; C9-C10-S11-H26 -1° | 0.0 |
| 2 | C1-C2-C4-N5 -59°; C2-C4-N5-C6 -64°; C4-N5-C6-C7 159°; C9-C10-S11-H26 177° | 0.7 |
| 3 | C1-C2-C4-N5 -59°; C2-C4-N5-C6 -63°; C4-N5-C6-C7 -24°; C9-C10-S11-H26 -179° | 1.2 |
| 4 | C1-C2-C4-N5 63°; C2-C4-N5-C6 175°; C4-N5-C6-C7 -165°; C9-C10-S11-H26 0° | 1.3 |
| 5 | C1-C2-C4-N5 173°; C2-C4-N5-C6 -89°; C4-N5-C6-C7 15°; C9-C10-S11-H26 1° | 2.1 |

**CC(C)CNc1cccc([N+](=O)[O-])c1**

| conformer | shape | energy above the lowest (kJ/mol) |
| --- | --- | --- |
| 1 | C1-C2-C4-N5 175°; C2-C4-N5-C6 -67°; C4-N5-C6-C7 164°; C9-C10-N11-O12 2° | 0.0 |
| 2 | C1-C2-C4-N5 176°; C2-C4-N5-C6 -66°; C4-N5-C6-C7 -21°; C9-C10-N11-O12 177° | 1.3 |
| 3 | C1-C2-C4-N5 173°; C2-C4-N5-C6 -177°; C4-N5-C6-C7 165°; C9-C10-N11-O12 -179° | 1.4 |
| 4 | C1-C2-C4-N5 -173°; C2-C4-N5-C6 177°; C4-N5-C6-C7 18°; C9-C10-N11-O12 2° | 2.3 |
| 5 | C1-C2-C4-N5 -64°; C2-C4-N5-C6 -88°; C4-N5-C6-C7 13°; C9-C10-N11-O12 3° | 2.7 |

**CC(C)c1cccc(NCC(=O)O)c1**

| conformer | shape | energy above the lowest (kJ/mol) |
| --- | --- | --- |
| 1 | C1-C2-C4-C5 61°; C7-C8-N9-C10 -19°; C8-N9-C10-C11 -162°; N9-C10-C11-O12 11°; C10-C11-O13-H28 -178° | 0.0 |
| 2 | C1-C2-C4-C5 -111°; C7-C8-N9-C10 -160°; C8-N9-C10-C11 160°; N9-C10-C11-O12 -12°; C10-C11-O13-H28 178° | 0.1 |
| 3 | C1-C2-C4-C5 -118°; C7-C8-N9-C10 -20°; C8-N9-C10-C11 -162°; N9-C10-C11-O12 11°; C10-C11-O13-H28 -178° | 0.3 |
| 4 | C1-C2-C4-C5 -119°; C7-C8-N9-C10 156°; C8-N9-C10-C11 88°; N9-C10-C11-O12 -164°; C10-C11-O13-H28 -4° | 2.4 |
| 5 | C1-C2-C4-C5 -56°; C7-C8-N9-C10 158°; C8-N9-C10-C11 88°; N9-C10-C11-O12 -164°; C10-C11-O13-H28 -4° | 3.8 |